Computed conformers (gas phase, atoms numbered as in the SMILES, hydrogens last, ±0.1 kcal/mol)

**ClCN1CCCO1**

| conformer | shape | relative energy (kcal/mol) |
| --- | --- | --- |
| 1 | Cl1-C2-N3-C4 -55° | 0.00 |
| 2 | Cl1-C2-N3-C4 73° | 3.14 |
| 3 | Cl1-C2-N3-C4 -171° | 3.49 |
| 4 | Cl1-C2-N3-C4 -74° | 3.94 |
| 5 | Cl1-C2-N3-C4 176° | 5.04 |

**FC(F)(F)N1CCCO1**

| conformer | shape | relative energy (kcal/mol) |
| --- | --- | --- |
| 1 | F1-C2-N5-C6 -176° | 0.00 |
| 2 | F1-C2-N5-C6 60° | 0.59 |

**FCN1CCCO1**

| conformer | shape | relative energy (kcal/mol) |
| --- | --- | --- |
| 1 | F1-C2-N3-C4 50° | 0.00 |
| 2 | F1-C2-N3-C4 -170° | 3.64 |
| 3 | F1-C2-N3-C4 -74° | 5.17 |

**N#CCN1CCCO1**

| conformer | shape | relative energy (kcal/mol) |
| --- | --- | --- |
| 1 | C2-C3-N4-C5 -68° | 0.00 |
| 2 | C2-C3-N4-C5 -50° | 0.59 |
| 3 | C2-C3-N4-C5 -53° | 0.67 |
| 4 | C2-C3-N4-C5 -179° | 0.72 |
| 5 | C2-C3-N4-C5 70° | 1.25 |

**NN1CCCO1**

| conformer | shape | relative energy (kcal/mol) |
| --- | --- | --- |
| 1 | H7-N1-N2-C3 -65° | 0.00 |
| 2 | H7-N1-N2-C3 -68° | 1.44 |
| 3 | H7-N1-N2-C3 -78° | 3.84 |
| 4 | H7-N1-N2-C3 109° | 5.19 |

**O=CN1CCCO1**

| conformer | shape | relative energy (kcal/mol) |
| --- | --- | --- |
| 1 | O1-C2-N3-C4 32° | 0.00 |
| 2 | O1-C2-N3-C4 -142° | 2.97 |